Conformers of CP(C)n1cnnn1 (calculated, gas phase, atoms numbered as in the SMILES, hydrogens last, ±0.4 kJ/mol):

| conformer | shape | ΔE (kJ/mol) |
| --- | --- | --- |
| 1 | C1-P2-N4-C5 129° | 0.0 |
| 2 | C1-P2-N4-C5 51° | 12.4 |